## Calculated bond dissociation enthalpies of CS(=O)CCCBr (isolated molecules, 298.15 K, machine-learned potential, ±0.019 eV)

bond  radicals formed         bond dissociation enthalpy (eV)
C-H   [CH2]S(=O)CCCBr + [H]   4.395
C-H   CS(=O)CC[CH]Br + [H]    4.292
C-H   CS(=O)[CH]CCBr + [H]    4.286
C-H   CS(=O)C[CH]CBr + [H]    4.138
C-C   [CH2]CS(C)=O + [CH2]Br  3.856
C-C   [CH2]S(C)=O + [CH2]CBr  3.823
C-Br  [CH2]CCS(C)=O + [Br]    3.111
C-S   C[S]=O + [CH2]CCBr      2.384
C-S   [CH3] + O=[S]CCCBr      2.367